**Proton affinities of NC1CCCC(F)O1 (computed, isolated molecules, 298.15 K, from a machine-learned potential, ±1.9 kJ/mol)**

ion formed: atom | proton affinity (kJ/mol)
[NH3+]C1CCCC(F)O1: N | 896